Geometry of O=C(c1ncn[nH]1)[C@@H](c1cccc(/C=N\O)c1)C(F)(F)F, C12H9F3N4O2 (computed, gas phase, Å, at the energy minimum):

30
O=C(c1ncn[nH]1)[C@@H](c1cccc(/C=N\O)c1)C(F)(F)F C12H9F3N4O2
O -2.872 0.086 -1.681
C -2.258 -0.390 -0.753
C -1.975 -1.839 -0.715
N -1.375 -2.521 0.247
C -1.396 -3.788 -0.236
N -1.970 -3.923 -1.425
N -2.331 -2.664 -1.711
C -1.679 0.407 0.401
C -0.245 0.772 0.078
C 0.076 1.450 -1.097
C 1.402 1.765 -1.367
C 2.417 1.408 -0.488
C 2.109 0.717 0.691
C 3.071 0.274 1.705
N 4.349 0.339 1.781
O 4.941 0.957 0.678
C 0.769 0.408 0.954
C -2.536 1.613 0.744
F -2.551 2.546 -0.203
F -3.800 1.239 0.969
F -2.084 2.187 1.864
H -0.988 -4.631 0.291
H -2.808 -2.431 -2.565
H -1.686 -0.230 1.284
H -0.704 1.731 -1.791
H 1.649 2.297 -2.275
H 3.438 1.659 -0.714
H 2.646 -0.214 2.575
H 5.873 0.910 0.903
H 0.518 -0.134 1.857

Rotational constants (GHz): 0.385, 0.215, 0.164